Computed conformers (gas phase, atoms numbered as in the SMILES, hydrogens last, ±0.4 kJ/mol):

C[Si](C)(C)[C@@H](O)[C@@H](O)CB(O)O:

conformer: shape | ΔE (kJ/mol)
1: C1-Si2-C5-O6 -77°; Si2-C5-O6-H23 -43°; Si2-C5-C7-O8 -66°; C5-C7-O8-H25 -48°; C5-C7-C9-B10 179°; hydrogen bond O8-H···O6 2.18 Å; hydrogen bond O11-H···O8 1.92 Å | 0.00
2: C1-Si2-C5-O6 -166°; Si2-C5-O6-H23 174°; Si2-C5-C7-O8 180°; C5-C7-O8-H25 -64°; C5-C7-C9-B10 -173°; hydrogen bond O11-H···O8 1.91 Å | 1.60
3: C1-Si2-C5-O6 80°; Si2-C5-O6-H23 -170°; Si2-C5-C7-O8 174°; C5-C7-O8-H25 -157°; C5-C7-C9-B10 -64°; hydrogen bond O11-H···O8 2.02 Å | 4.91

C[Si](C)(C)[C@@H](O)[C@H](O)CB(O)O:

1: C1-Si2-C5-O6 65°; Si2-C5-O6-H23 -49°; Si2-C5-C7-O8 -65°; C5-C7-O8-H25 -46°; C5-C7-C9-B10 176°; hydrogen bond O8-H···O6 2.20 Å; hydrogen bond O12-H···O8 1.90 Å | 0.00
2: C1-Si2-C5-O6 -173°; Si2-C5-O6-H23 -28°; Si2-C5-C7-O8 -42°; C5-C7-O8-H25 -165°; C5-C7-C9-B10 -51°; hydrogen bond O11-H···O6 1.89 Å | 8.45
3: C1-Si2-C5-O6 -50°; Si2-C5-O6-H23 -66°; Si2-C5-C7-O8 -64°; C5-C7-O8-H25 -33°; C5-C7-C9-B10 70°; hydrogen bond O8-H···O6 2.18 Å; hydrogen bond O12-H···O8 2.26 Å | 12.44
4: C1-Si2-C5-O6 79°; Si2-C5-O6-H23 32°; Si2-C5-C7-O8 -60°; C5-C7-O8-H25 -72°; C5-C7-C9-B10 -70° | 15.50
5: C1-Si2-C5-O6 74°; Si2-C5-O6-H23 -143°; Si2-C5-C7-O8 -42°; C5-C7-O8-H25 -82°; C5-C7-C9-B10 64°; hydrogen bond O8-H···O11 2.04 Å | 17.35

C=C(CO/C=C/CO)Oc1ccccc1:

1: C1-C2-C3-O4 112°; C2-C3-O4-C5 178°; C3-O4-C5-C6 2°; C5-C6-C7-O8 117°; C6-C7-O8-H24 -52° | 0.00
2: C1-C2-C3-O4 113°; C2-C3-O4-C5 176°; C3-O4-C5-C6 2°; C5-C6-C7-O8 114°; C6-C7-O8-H24 -50° | 0.03
3: C1-C2-C3-O4 -7°; C2-C3-O4-C5 179°; C3-O4-C5-C6 1°; C5-C6-C7-O8 116°; C6-C7-O8-H24 -52° | 3.45
4: C1-C2-C3-O4 16°; C2-C3-O4-C5 78°; C3-O4-C5-C6 -2°; C5-C6-C7-O8 118°; C6-C7-O8-H24 -48° | 7.74

C=C(CO/C=C\CO)Oc1ccccc1:

1: C1-C2-C3-O4 -128°; C2-C3-O4-C5 74°; C3-O4-C5-C6 -157°; C5-C6-C7-O8 129°; C6-C7-O8-H24 -65° | 0.00
2: C1-C2-C3-O4 115°; C2-C3-O4-C5 93°; C3-O4-C5-C6 -134°; C5-C6-C7-O8 93°; C6-C7-O8-H24 -61° | 1.18
3: C1-C2-C3-O4 -9°; C2-C3-O4-C5 -79°; C3-O4-C5-C6 172°; C5-C6-C7-O8 118°; C6-C7-O8-H24 -56° | 5.88
4: C1-C2-C3-O4 128°; C2-C3-O4-C5 -67°; C3-O4-C5-C6 157°; C5-C6-C7-O8 113°; C6-C7-O8-H24 -57° | 6.69

CSCC#CCCc1ccccc1:

1: C1-S2-C3-C4 60°; C5-C6-C7-C8 -61°; C6-C7-C8-C9 -86° | 0.00
2: C1-S2-C3-C4 -57°; C5-C6-C7-C8 -57°; C6-C7-C8-C9 107° | 2.72
3: C1-S2-C3-C4 -60°; C5-C6-C7-C8 -180°; C6-C7-C8-C9 -88° | 8.04
4: C1-S2-C3-C4 61°; C5-C6-C7-C8 179°; C6-C7-C8-C9 91° | 8.16

COC(=O)[C@@H]1CNC[C@@H](N(C)C)C1:

1: C1-O2-C3-O4 0°; O2-C3-C5-C6 -178°; C8-C9-N10-C11 74°; C3 on C5 axial; N10 on C9 equatorial | 0.00
2: C1-O2-C3-O4 -1°; O2-C3-C5-C6 -118°; C8-C9-N10-C11 -40°; C3 on C5 equatorial; N10 on C9 axial | 5.72
3: C1-O2-C3-O4 1°; O2-C3-C5-C6 -55°; C8-C9-N10-C11 -77°; C3 on C5 axial; N10 on C9 equatorial | 6.37
4: C1-O2-C3-O4 -1°; O2-C3-C5-C6 41°; C8-C9-N10-C11 -160°; C3 on C5 equatorial; N10 on C9 axial | 15.29
5: C1-O2-C3-O4 0°; O2-C3-C5-C6 -71°; C8-C9-N10-C11 -173° | 20.93